## Calculated enthalpies of isomers (gas phase, 298.15 K, ±0.6 kcal/mol)

### C7H10FNO

isomer,enthalpy above the lowest of these (kcal/mol)
O=C1C[C@@H](F)CN1C1CC1,7.1
CC(=O)CC[C@@H](C#N)CF,0.0
C=C/C=C(\F)C(=O)N(C)C,19.7
CC(C)(C)c1cc(F)no1,24.6
C=CC[C@@H]1NC(=O)[C@H]1CF,15.6

### C14H24O2Si

isomer,enthalpy above the lowest of these (kcal/mol)
COC(Cc1ccccc1)(C[Si](C)(C)C)OC,0.0
CCOc1cc2c(o1)CC[C@@H]([Si](C)(C)C)CC2,5.4